Reaction enthalpies from bond strengths (computed, isolated molecules, 298.15 K, bond dissociation enthalpies in kJ/mol, ±2 kJ/mol)

NCC=CC[N+](=O)[O-] + CCl (chloromethane) → C (methane) + NC(Cl)C=CC[N+](=O)[O-]; broken H-C in NCC=CC[N+](=O)[O-] 316, C-Cl in CCl (chloromethane) 350; formed H-C in C (methane) 438, C-Cl in NC(Cl)C=CC[N+](=O)[O-] 270; ΔH 666 - 708 = -42 kJ/mol

CSCC=NCC=O + C (methane) → CSC (dimethyl sulfide) + CC=NCC=O; broken S-C in CSCC=NCC=O 263, C-H in C (methane) 438; formed S-C in CSC (dimethyl sulfide) 304, C-H in CC=NCC=O 381; ΔH 701 - 685 = 16 kJ/mol

NC1COC(O)C1 + ClCl (chlorine) → OC1CC(Cl)CO1 + NCl; broken C-N in NC1COC(O)C1 361, Cl-Cl in ClCl (chlorine) 242; formed C-Cl in OC1CC(Cl)CO1 345, N-Cl in NCl 256; ΔH 603 - 601 = 2 kJ/mol

CN(C)c1cscc1O + ClCl (chlorine) → Cl (hydrogen chloride) + CN(C)c1csc(Cl)c1O; broken H-C in CN(C)c1cscc1O 499, Cl-Cl in ClCl (chlorine) 242; formed H-Cl in Cl (hydrogen chloride) 431, C-Cl in CN(C)c1csc(Cl)c1O 415; ΔH 741 - 846 = -105 kJ/mol

CS(=O)(=O)CC(=O)CS + N (ammonia) → CS(=O)(=O)CC(=O)CN + S (hydrogen sulfide); broken C-S in CS(=O)(=O)CC(=O)CS 287, N-H in N (ammonia) 449; formed C-N in CS(=O)(=O)CC(=O)CN 339, S-H in S (hydrogen sulfide) 380; ΔH 736 - 719 = 17 kJ/mol

NC(=O)CC(=O)CCl + [H][H] (hydrogen) → O=CCC(=O)CCl + N (ammonia); broken C-N in NC(=O)CC(=O)CCl 417, H-H in [H][H] (hydrogen) 435; formed C-H in O=CCC(=O)CCl 375, N-H in N (ammonia) 449; ΔH 852 - 824 = 28 kJ/mol